Bond strengths of ClC1CCC(c2ccccc2)C1 (computed, isolated molecules, 298.15 K, ±2 kJ/mol)

bond	radicals formed	bond dissociation enthalpy (kJ/mol)
C-Cl	chlorine atom, [Cl] + [CH]1CCC(c2ccccc2)C1	348
C-C	ClC1C[CH]CC1 + phenyl radical, [c]1ccccc1	416
C-H	Cl[C]1CCC(c2ccccc2)C1 + hydrogen atom, [H]	398
C-H	ClC1[CH]CC(c2ccccc2)C1 + hydrogen atom, [H]	404
C-H	ClC1C[CH]C(c2ccccc2)C1 + hydrogen atom, [H]	405
C-H	ClC1CC[C](c2ccccc2)C1 + hydrogen atom, [H]	350
C-H	ClC1CCC(c2[c]cccc2)C1 + hydrogen atom, [H]	469
C-H	ClC1CCC(c2c[c]ccc2)C1 + hydrogen atom, [H]	471
C-H	ClC1CCC(c2cc[c]cc2)C1 + hydrogen atom, [H]	473
C-H	ClC1[CH]C(c2ccccc2)CC1 + hydrogen atom, [H]	398